Bonds broken and formed, computed (gas phase, 298.15 K, bond dissociation enthalpies in kJ/mol, ±3 kJ/mol):

C#Cc1ccc2cccc(C(C)=O)c2c1 + CCl -> CC(C)=O + C#Cc1ccc2cccc(Cl)c2c1
Broken: C-C in C#Cc1ccc2cccc(C(C)=O)c2c1 397.6, C-Cl in CCl 349.7
Formed: C-C in CC(C)=O 352.2, C-Cl in C#Cc1ccc2cccc(Cl)c2c1 406.2
ΔH = 747.3 - 758.4 = -11.1 kJ/mol

C#Cc1ccc2cccc(CN)c2c1 + N -> NCN + C#Cc1ccc2ccccc2c1
Broken: C-C in C#Cc1ccc2cccc(CN)c2c1 399.2, N-H in N 448.6
Formed: C-N in NCN 342.5, C-H in C#Cc1ccc2ccccc2c1 473.9
ΔH = 847.8 - 816.4 = 31.4 kJ/mol

C#Cc1cccc2ccc(-c3ccccc3)cc12 + N -> Nc1cccc2ccc(-c3ccccc3)cc12 + C#C
Broken: C-C in C#Cc1cccc2ccc(-c3ccccc3)cc12 589.1, N-H in N 448.6
Formed: C-N in Nc1cccc2ccc(-c3ccccc3)cc12 435.7, C-H in C#C 557.2
ΔH = 1037.7 - 992.9 = 44.8 kJ/mol